A relaxed molecule, calculated positions (Å). Atoms in the order of the SMILES, hydrogens last

# CC(C)C1=CCC[C@H]1C1CCC1

32
CC(C)C1=CCC[C@H]1C1CCC1
C -1.258 -2.299 1.940
C -0.655 -1.596 0.730
C -1.199 -2.217 -0.559
C -0.889 -0.114 0.739
C -1.718 0.567 1.539
C -1.770 2.031 1.199
C -0.525 2.208 0.318
C -0.224 0.813 -0.264
C 1.265 0.601 -0.465
C 2.024 1.609 -1.360
C 2.927 0.446 -1.821
C 1.807 -0.521 -1.386
H -1.027 -3.363 1.914
H -2.344 -2.194 1.945
H -0.873 -1.886 2.872
H 0.428 -1.760 0.747
H -2.283 -2.101 -0.597
H -0.969 -3.282 -0.600
H -0.779 -1.746 -1.446
H -2.326 0.125 2.315
H -2.688 2.263 0.652
H -1.754 2.677 2.078
H -0.644 2.969 -0.453
H 0.317 2.504 0.948
H -0.713 0.702 -1.241
H 1.758 0.544 0.511
H 2.485 2.475 -0.890
H 1.380 1.945 -2.174
H 3.800 0.351 -1.177
H 3.248 0.425 -2.861
H 2.086 -1.474 -0.940
H 1.115 -0.701 -2.210

Bonds of each atom but hydrogen, with their lengths:
C1: C2 1.524, H13 1.089, H14 1.091, H15 1.090
C2: C1 1.524, C3 1.531, C4 1.500, H16 1.095
C3: C2 1.531, H17 1.091, H18 1.090, H19 1.089
C4: C2 1.500, C5 1.338, C8 1.519
C5: C4 1.338, C6 1.504, H20 1.080
C6: C5 1.504, C7 1.535, H21 1.094, H22 1.091
C7: C6 1.535, C8 1.541, H23 1.090, H24 1.092
C8: C4 1.519, C7 1.541, C9 1.517, H25 1.098
C9: C8 1.517, C10 1.547, C12 1.549, H26 1.095
C10: C9 1.547, C11 1.543, H27 1.088, H28 1.091
C11: C10 1.543, C12 1.542, H29 1.089, H30 1.089
C12: C9 1.549, C11 1.542, H31 1.089, H32 1.091

Double bond: C4=C5